**Bonds broken and formed, computed (isolated molecules, 298.15 K, bond dissociation enthalpies in kJ/mol, ±2 kJ/mol)**

COC(=O)CN(C)C(=O)CC(=O)O + Br (hydrogen bromide) → COC(=O)CN(C)C(=O)CBr + O=CO (formic acid)
Broken: C-C in COC(=O)CN(C)C(=O)CC(=O)O 377, Br-H in Br (hydrogen bromide) 365
Formed: C-Br in COC(=O)CN(C)C(=O)CBr 273, C-H in O=CO (formic acid) 412
ΔH = 742 - 685 = 57 kJ/mol